Geometry, calculated (isolated molecules, Å, at the energy minimum)

31
C14H13NO3
H -0.599 5.143 0.491
H -0.610 -3.825 2.854
O -1.338 -6.420 2.630
C -0.363 -4.282 1.902
O 0.488 7.109 -2.654
H 0.458 -7.501 2.974
C -0.179 -2.076 0.842
C 0.010 -6.521 3.079
C -0.315 -5.749 1.875
H 0.095 -3.996 -0.125
C 0.052 -1.302 -0.240
C 0.566 4.402 -2.608
N 0.113 6.600 -1.608
H 0.226 -5.991 3.998
C -0.268 4.532 -0.334
H -0.111 -6.204 0.912
C 0.580 3.019 -2.507
H 0.289 -1.774 -1.188
C -0.003 0.137 -0.209
C -0.135 -3.519 0.822
H 0.472 0.420 -2.225
C -0.245 3.151 -0.251
C 0.224 0.910 -1.289
H -0.417 -1.601 1.788
H -0.238 0.591 0.748
C 0.141 5.138 -1.514
H 0.910 2.430 -3.352
H -0.573 2.679 0.664
C 0.182 2.368 -1.333
H 0.874 4.911 -3.508
O -0.284 7.222 -0.633

Structure: O=[N+]([O-])c1ccc(/C=C/C=C/C=C/[C@H]2CO2)cc1

31
C14H13NO3
H -3.709 4.694 -0.221
C 4.107 -2.594 1.012
C -3.395 3.667 -0.322
C -2.649 0.994 -0.604
H 3.909 -0.621 1.652
H -4.604 0.711 -1.466
O -5.861 4.356 -1.196
C 4.588 -4.697 -0.337
C -1.746 1.905 -0.036
H 4.247 -5.314 -1.159
H 5.102 -2.666 1.433
C 3.423 -1.443 1.138
O 4.066 -5.046 0.941
C -0.413 1.524 0.420
C 1.489 0.023 0.779
H 0.162 2.314 0.892
H 2.028 0.831 1.264
H -0.373 -0.506 -0.171
H 1.543 -1.978 0.159
C -2.144 3.240 0.098
O -6.321 2.330 -1.811
C 3.633 -3.813 0.341
C -4.254 2.737 -0.882
N -5.579 3.174 -1.330
C 2.088 -1.180 0.649
C 0.160 0.310 0.303
C -3.901 1.402 -1.029
H 2.606 -3.838 0.000
H -1.461 3.953 0.540
H 5.635 -4.424 -0.345
H -2.377 -0.046 -0.711

Structure: O=[N+]([O-])c1ccc(/C=C/C=C/C=C\[C@H]2CO2)cc1

31
C14H13NO3
N -0.857 1.133 6.004
H -0.338 -2.004 -3.535
C -0.913 0.494 4.686
C -0.178 -1.336 -2.696
C 2.796 1.383 -5.597
H 2.949 0.480 -6.176
H 3.636 2.064 -5.543
H 1.953 2.063 -3.690
C 0.565 -0.129 -2.985
H -1.554 -2.370 0.910
C 1.038 0.158 -4.208
C -1.073 -1.397 0.901
O -1.204 0.470 6.970
O 1.524 1.999 -5.767
H -0.228 2.253 3.683
H -1.209 -2.643 -1.430
H -1.621 -1.355 5.487
H -1.714 -2.439 3.251
H 0.756 0.571 -2.180
H -0.067 0.009 -0.297
C -1.339 -0.821 4.594
H -0.329 1.197 1.451
O -0.464 2.289 6.057
C -0.599 0.622 2.324
C 1.813 1.368 -4.510
C -0.544 1.228 3.567
C -0.573 -0.947 -0.267
H 0.853 -0.515 -5.039
C -0.678 -1.701 -1.494
C -1.013 -0.711 2.189
C -1.387 -1.413 3.342

Structure: O=[N+]([O-])c1ccc(/C=C/C=C\C=C\[C@H]2CO2)cc1

20
C5H9ClN2O2S
H -0.942 1.187 -2.528
C -1.123 -0.326 -0.989
C 1.079 0.251 2.509
S -0.235 -0.443 1.557
H 1.239 -1.580 -0.516
O -1.463 0.166 1.966
H -0.144 -0.346 -2.920
O -0.089 -1.871 1.550
C -1.003 0.106 -2.437
C 0.325 1.522 -0.186
Cl -2.454 -0.412 -3.332
N 0.505 2.664 -0.155
H 1.032 1.335 2.451
H 2.032 -0.136 2.160
H -2.004 0.119 -0.531
H -1.223 -1.410 -0.929
N 1.298 -0.586 -0.707
H 2.152 -0.225 -0.304
C 0.125 0.070 -0.186
H 0.893 -0.085 3.527

Structure: CS(=O)(=O)[C@](N)(C#N)CCCl

16
C6H6N2OS
S -1.370 2.242 -0.829
C -1.263 -1.392 0.351
N 0.577 0.557 -0.136
H 2.042 -0.791 0.411
H -0.166 4.178 -1.345
C 0.146 3.191 -1.013
C 0.978 -0.639 0.280
H -2.020 -2.146 0.535
O 1.697 -3.290 1.188
C 0.086 -1.675 0.545
H 0.794 2.735 -1.754
C -0.745 0.711 -0.287
N -1.696 -0.209 -0.063
H 0.667 3.263 -0.064
H -0.267 -3.735 1.177
C 0.537 -2.998 1.004

Structure: CSc1ncc(C=O)cn1

29
C12H15NS
S 0.780 1.185 2.226
H 0.431 2.205 4.413
C -1.099 -1.406 -1.695
C -1.353 -1.586 -2.992
C 0.307 -2.919 -0.321
C 0.681 3.579 1.356
C 0.533 2.438 3.367
N 0.800 -0.535 -0.365
C 0.510 3.661 2.761
C 0.844 -3.057 0.889
H 0.690 4.432 0.695
C -2.138 -0.955 -0.714
H 0.806 -4.008 1.400
H 1.132 0.561 -2.091
H -0.175 -3.766 -0.797
H -2.201 -1.644 0.130
H -2.343 -1.432 -3.400
C 1.015 1.902 -0.488
H -3.116 -0.890 -1.186
H -0.575 -1.897 -3.677
H 1.346 -2.241 1.389
C 0.292 -1.656 -1.140
H -1.886 0.028 -0.312
H 0.967 -1.797 -1.989
C 0.830 2.291 0.893
H 0.369 -0.464 0.545
H 1.199 2.719 -1.172
C 0.977 0.665 -1.025
H 0.377 4.587 3.300

Structure: C=C[C@H](N/C=C\c1cccs1)C(=C)C